Computed geometry (gas phase, Å, at the energy minimum):

CC[C@]1(N)[C@@H](SC)CC[C@H]2OCN(COc3ncon3)[C@@H]21, C13H22N4O3S:

Rotational constants (GHz): 0.505, 0.156, 0.145

43
C13H22N4O3S
C -1.196 -0.531 -2.747
C 0.100 -0.926 -2.052
C 0.115 -0.940 -0.520
N 1.511 -1.193 -0.141
C -0.889 -1.994 0.049
S -0.166 -3.655 -0.081
C -1.686 -4.618 -0.152
C -1.321 -1.676 1.486
C -2.136 -0.365 1.574
C -1.741 0.534 0.422
O -1.875 1.919 0.705
C -1.092 2.547 -0.290
N 0.018 1.626 -0.607
C 1.318 2.148 -0.463
O 1.554 2.517 0.939
C 2.767 2.964 1.191
N 3.128 3.290 2.477
C 4.348 3.670 2.299
O 4.781 3.615 1.044
N 3.697 3.133 0.283
C -0.261 0.398 0.133
H -1.076 -0.634 -3.824
H -1.454 0.506 -2.542
H -2.038 -1.161 -2.458
H 0.892 -0.248 -2.369
H 0.390 -1.929 -2.377
H 1.850 -2.038 -0.587
H 1.595 -1.332 0.859
H -1.778 -2.005 -0.587
H -1.395 -5.664 -0.211
H -2.267 -4.361 -1.035
H -2.288 -4.474 0.743
H -0.425 -1.609 2.107
H -1.901 -2.507 1.884
H -1.918 0.154 2.507
H -3.205 -0.570 1.550
H -2.325 0.295 -0.474
H -0.733 3.496 0.102
H -1.696 2.713 -1.188
H 1.449 3.048 -1.062
H 2.059 1.400 -0.733
H 5.044 4.021 3.041
H 0.247 0.436 1.106

O=C(O)CO/C=C/c1ccc(F)cc1, C10H9FO3:

Rotational constants (GHz): 1.803, 0.270, 0.257

23
C10H9FO3
O -0.879 1.095 3.710
C -1.107 0.017 3.228
O -0.372 -1.077 3.460
C -2.306 -0.255 2.341
O -2.131 -1.309 1.429
C -1.255 -1.081 0.416
C -0.545 0.030 0.189
C 0.388 0.174 -0.935
C 0.712 1.456 -1.389
C 1.578 1.649 -2.459
C 2.124 0.539 -3.073
F 2.966 0.711 -4.106
C 1.844 -0.747 -2.646
C 0.982 -0.921 -1.572
H 0.348 -0.802 4.044
H -3.131 -0.548 2.988
H -2.567 0.678 1.841
H -1.199 -1.948 -0.226
H -0.653 0.897 0.829
H 0.275 2.316 -0.901
H 1.829 2.638 -2.814
H 2.309 -1.588 -3.139
H 0.790 -1.923 -1.215

C[S@](=O)CC(=N)N, C3H8N2OS:

Rotational constants (GHz): 3.549, 1.702, 1.467

15
C3H8N2OS
C 1.210 -0.193 -1.507
S -0.240 0.859 -1.497
O 0.138 2.110 -0.781
C -1.240 -0.123 -0.342
C -0.547 -0.411 0.959
N -0.339 -1.635 1.270
N -0.246 0.711 1.692
H 0.939 -1.165 -1.916
H 1.940 0.298 -2.145
H 1.595 -0.299 -0.495
H -1.499 -1.056 -0.836
H -2.134 0.481 -0.189
H 0.129 -1.704 2.173
H 0.384 0.577 2.465
H -0.089 1.551 1.148

CCCOC(=O)/C=C/F, C6H9FO2:

Rotational constants (GHz): 4.253, 0.630, 0.569

18
C6H9FO2
C -0.805 -1.374 -2.186
C 0.099 -0.152 -2.243
C -0.085 0.773 -1.065
O 0.305 0.052 0.119
C 0.174 0.733 1.265
O -0.238 1.866 1.334
C 0.603 -0.091 2.410
C 0.542 0.436 3.627
F 0.916 -0.253 4.702
H -1.853 -1.080 -2.142
H -0.588 -1.976 -1.305
H -0.669 -2.001 -3.066
H -0.108 0.427 -3.146
H 1.145 -0.455 -2.294
H -1.124 1.087 -0.954
H 0.531 1.667 -1.145
H 0.957 -1.096 2.243
H 0.198 1.435 3.847

CS[C@]12CSO[C@H]1C[C@H](CNc1cccnc1C(C)=O)[C@H](O)S2, C15H20N2O3S3:

Rotational constants (GHz): 0.424, 0.113, 0.100

43
C15H20N2O3S3
C 3.924 2.779 0.592
S 2.390 2.481 -0.300
C 2.908 1.153 -1.438
C 4.012 1.601 -2.404
S 3.609 0.754 -3.971
O 2.216 0.027 -3.385
C 1.701 0.839 -2.344
C 0.548 0.124 -1.675
C 0.940 -1.188 -1.003
C -0.297 -1.932 -0.494
N -1.103 -1.110 0.375
C -2.395 -1.381 0.680
C -3.080 -2.483 0.126
C -4.406 -2.688 0.437
C -5.054 -1.809 1.306
N -4.431 -0.777 1.855
C -3.141 -0.555 1.566
C -2.543 0.628 2.229
C -3.434 1.455 3.115
O -1.368 0.933 2.065
C 1.985 -0.990 0.098
O 1.507 -0.266 1.204
S 3.531 -0.330 -0.598
H 4.678 3.209 -0.062
H 3.684 3.489 1.379
H 4.282 1.851 1.031
H 3.967 2.678 -2.553
H 5.002 1.314 -2.052
H 1.357 1.794 -2.764
H -0.214 -0.070 -2.431
H 0.097 0.804 -0.949
H 1.406 -1.833 -1.752
H -0.889 -2.212 -1.367
H 0.014 -2.863 -0.002
H -0.638 -0.440 0.972
H -2.565 -3.170 -0.528
H -4.940 -3.531 0.020
H -6.094 -1.946 1.566
H -4.275 1.844 2.544
H -3.856 0.840 3.906
H -2.846 2.267 3.531
H 2.282 -1.968 0.480
H 1.532 0.680 0.996

CS[C@]12CSO[C@H]1C[C@@H](CNc1cccnc1C(C)=O)[C@H](O)S2, C15H20N2O3S3:

Rotational constants (GHz): 0.375, 0.126, 0.109

43
C15H20N2O3S3
C 1.311 4.132 2.424
S 2.280 3.752 0.948
C 1.026 3.162 -0.233
C 0.135 4.300 -0.760
S -1.500 3.531 -1.002
O -0.977 1.987 -0.612
C 0.060 2.118 0.352
C 0.656 0.762 0.661
C 1.379 0.070 -0.492
C 0.445 -0.384 -1.624
N -0.693 -1.139 -1.162
C -0.622 -2.411 -0.697
C 0.551 -3.186 -0.821
C 0.562 -4.487 -0.373
C -0.588 -5.025 0.209
N -1.698 -4.319 0.352
C -1.732 -3.048 -0.078
C -3.015 -2.342 0.150
C -4.132 -3.114 0.796
O -3.169 -1.169 -0.169
C 2.527 0.913 -1.043
O 3.608 0.995 -0.150
S 1.950 2.528 -1.663
H 0.462 4.768 2.180
H 0.972 3.234 2.934
H 1.980 4.683 3.081
H 0.531 4.709 -1.688
H 0.049 5.097 -0.025
H -0.375 2.543 1.264
H -0.144 0.117 1.028
H 1.357 0.897 1.489
H 1.858 -0.817 -0.068
H 0.061 0.482 -2.154
H 1.019 -0.977 -2.341
H -1.557 -0.653 -0.963
H 1.436 -2.763 -1.272
H 1.454 -5.090 -0.469
H -0.607 -6.044 0.570
H -3.826 -3.471 1.777
H -4.996 -2.462 0.878
H -4.369 -3.997 0.207
H 2.918 0.440 -1.947
H 3.414 1.677 0.505